Bond dissociation enthalpies, computed (gas phase, 298.15 K, machine-learned potential, ±2 kJ/mol):

c1ccc2c(c1)ncc1cnnc(OCc3ccncn3)c12

bond: radicals formed; bond dissociation enthalpy (kJ/mol)
C-O: [O]c1nncc2cnc3ccccc3c12 + [CH2]c1ccncn1; 269
C-H: [CH](Oc1nncc2cnc3ccccc3c12)c1ccncn1 + hydrogen atom, [H]; 367
C-C: [CH2]Oc1nncc2cnc3ccccc3c12 + [c]1ccncn1; 411
C-O: [c]1nncc2cnc3ccccc3c12 + [O]Cc1ccncn1; 427
C-H: [c]1nc2ccccc2c2c(OCc3ccncn3)nncc12 + hydrogen atom, [H]; 444
C-H: [c]1cc(COc2nncc3cnc4ccccc4c23)ncn1 + hydrogen atom, [H]; 447
C-H: [c]1nccc(COc2nncc3cnc4ccccc4c23)n1 + hydrogen atom, [H]; 455
C-H: [c]1nnc(OCc2ccncn2)c2c1cnc1ccccc12 + hydrogen atom, [H]; 458
C-H: [c]1cccc2ncc3cnnc(OCc4ccncn4)c3c12 + hydrogen atom, [H]; 470
C-H: [c]1ccc2ncc3cnnc(OCc4ccncn4)c3c2c1 + hydrogen atom, [H]; 473
C-H: [c]1ccc2c(c1)ncc1cnnc(OCc3ccncn3)c12 + hydrogen atom, [H]; 473
C-H: [c]1cncnc1COc1nncc2cnc3ccccc3c12 + hydrogen atom, [H]; 479
C-H: [c]1cccc2c1ncc1cnnc(OCc3ccncn3)c12 + hydrogen atom, [H]; 482

CC(=O)CC1=CC(=O)C=CC1=O

C-C: acetyl radical, C[C]=O + [CH2]C1=CC(=O)C=CC1=O; 286
C-H: CC(=O)[CH]C1=CC(=O)C=CC1=O + hydrogen atom, [H]; 352
C-C: methyl radical, [CH3] + O=[C]CC1=CC(=O)C=CC1=O; 359
C-H: [CH2]C(=O)CC1=CC(=O)C=CC1=O + hydrogen atom, [H]; 405
C-C: [CH2]C(C)=O + O=C1[C]=CC(=O)C=C1; 417
C-H: CC(=O)CC1=[C]C(=O)C=CC1=O + hydrogen atom, [H]; 473
C-H: CC(=O)CC1=CC(=O)C=[C]C1=O + hydrogen atom, [H]; 473
C-H: CC(=O)CC1=CC(=O)[C]=CC1=O + hydrogen atom, [H]; 473

CC(C)c1cncc(O)c1

C-C: methyl radical, [CH3] + C[CH]c1cncc(O)c1; 321
C-H: C[C](C)c1cncc(O)c1 + hydrogen atom, [H]; 364
O-H: CC(C)c1cncc([O])c1 + hydrogen atom, [H]; 369
C-C: isopropyl radical, C[CH]C + Oc1c[c]cnc1; 424
C-H: [CH2]C(C)c1cncc(O)c1 + hydrogen atom, [H]; 426
C-H: CC(C)c1cn[c]c(O)c1 + hydrogen atom, [H]; 444
C-H: CC(C)c1[c]ncc(O)c1 + hydrogen atom, [H]; 450
C-O: CC(C)c1c[c]cnc1 + hydroxyl radical, [OH]; 465
C-H: CC(C)c1[c]c(O)cnc1 + hydrogen atom, [H]; 471